## Geometry (computed, gas phase, Å, at the energy minimum)

19
C8H7ClN2S
H -2.27 2.52 -2.06
H 1.85 1.37 -2.40
H -0.29 -1.61 3.44
H 0.39 -3.24 3.69
H -0.73 -2.93 2.34
C -0.20 2.01 -2.31
H 2.50 -0.60 -0.31
C 0.06 -2.51 2.96
Cl -0.03 3.08 -3.66
H -2.59 1.00 -0.11
C 0.69 0.44 -0.81
C -1.45 1.92 -1.69
C -0.55 0.33 -0.16
C 0.90 1.28 -1.90
N 1.53 -0.42 -0.13
C -1.63 1.08 -0.60
C 0.78 -0.99 0.87
N -0.46 -0.58 0.89
S 1.50 -2.15 1.95

Structure: CSc1nc2ccc(Cl)cc2[nH]1